## Computed heats of reaction (isolated molecules, 298.15 K, ±0.6 kcal/mol)

reaction	type	reaction enthalpy (kcal/mol)
Oc1cocc1S + chlorine, ClCl ⇌ Oc1c(S)coc1Cl + hydrogen chloride, Cl	chlorination of the aromatic ring	-25.6
Oc1cocc1S + nitric acid, O[N+](=O)[O-] ⇌ O=[N+]([O-])c1occ(S)c1O + water, O	nitration of the aromatic ring with nitric acid	-29.3
Oc1cocc1S + nitric acid, O[N+](=O)[O-] ⇌ O=[N+]([O-])c1occ(O)c1S + water, O	nitration of the aromatic ring with nitric acid	-24.6
Oc1cocc1S + chlorine, ClCl ⇌ Oc1coc(Cl)c1S + hydrogen chloride, Cl	chlorination of the aromatic ring	-26.6